**Arch cut from germanium, Ge49H60, heated, 1.5 ps at each temperature, computed**

| temperature (K) | bonds left from before heating | pieces | outcome |
| --- | --- | --- | --- |
| 300 | 100% | 1 | holds its shape |
| 700 | 100% | 1 | holds its shape |
| 1100 | 100% | 1 | holds its shape |
| 1600 | 98% | 1 | holds its shape |
| 2200 | 87% | 6 | breaks up |

Pieces at the end of 2200 K: Ge48H53, GeH2, H2 (hydrogen) and 3 H

**Fish cut from different solids and heated, 1.5 ps at each temperature**

| cut from | atoms | 300 K | 700 K | 1100 K | 1600 K | 2200 K |
| --- | --- | --- | --- | --- | --- | --- |
| magnesium oxide | Mg19O19 | holds its shape | holds its shape | bends but holds | bends but holds | rearranges |
| calcium oxide | Ca19O19 | bends but holds | bends but holds | bends but holds | bends but holds | rearranges |
| gold | Au44 | loses its shape without heat | loses its shape without heat | loses its shape without heat | loses its shape without heat | loses its shape without heat |
| silicon | H42Si31 | holds its shape | holds its shape | holds its shape | holds its shape | holds its shape |
| copper chloride | Cu11Cl11 | loses its shape without heat | loses its shape without heat | loses its shape without heat | loses its shape without heat | loses its shape without heat |
| silver | Ag44 | loses its shape without heat | loses its shape without heat | loses its shape without heat | loses its shape without heat | loses its shape without heat |
| diamond | C43H52 | holds its shape | holds its shape | holds its shape | holds its shape | holds its shape |
| silicon carbide | C14H38Si17 | holds its shape | holds its shape | holds its shape | holds its shape | holds its shape |
| potassium bromide | K18Br18 | bends but holds | bends but holds | rearranges | loses its order | loses its order |
| zinc sulfide | Zn12S12 | bends but holds | bends but holds | bends but holds | bends but holds | rearranges |
| gallium nitride | Ga11N11 | bends but holds | bends but holds | folds up | rearranges | rearranges |
| germanium | Ge36H46 | holds its shape | holds its shape | holds its shape | holds its shape | holds its shape |
| silver chloride | Ag19Cl19 | loses its shape without heat | loses its shape without heat | loses its shape without heat | loses its shape without heat | loses its shape without heat |
| copper | Cu42 | loses its shape without heat | loses its shape without heat | loses its shape without heat | loses its shape without heat | loses its shape without heat |
| lithium fluoride | Li20F20 | bends but holds | bends but holds | rearranges | loses its order | loses its order |
| zinc oxide | Zn11O11 | bends but holds | bends but holds | rearranges | loses its order | loses its order |

**Snake cut from silicon carbide, C14H42Si15, heated, 1.5 ps at each temperature**

| temperature (K) | bonds left from before heating | pieces | outcome |
| --- | --- | --- | --- |
| 300 | 100% | 1 | holds its shape |
| 700 | 100% | 1 | holds its shape |
| 1100 | 100% | 1 | holds its shape |
| 1600 | 100% | 1 | holds its shape |
| 2200 | 100% | 1 | holds its shape |